Electron affinities of radicals (calculated, isolated molecules, 298.15 K, machine-learned potential, ±2 kJ/mol)

| radical | anion | electron affinity (kJ/mol) |
| --- | --- | --- |
| CC(C)(C)C(CCC[O])N=O | CC(C)(C)C(CCC[O-])N=O | 214 |
| CC(C)(C)C(CC[O])N=O | CC(C)(C)C(CC[O-])N=O | 222 |